## Calculated conformers of CC(=O)c1ncc(C2CC2)cn1 (isolated molecules, atoms numbered as in the SMILES, hydrogens last, ±0.1 kcal/mol)

| conformer | shape | energy above the lowest (kcal/mol) |
| --- | --- | --- |
| 1 | C1-C2-C4-N5 180°; C6-C7-C8-C9 -35° | 0.00 |
| 2 | C1-C2-C4-N5 179°; C6-C7-C8-C9 -145° | 0.07 |
| 3 | C1-C2-C4-N5 -180°; C6-C7-C8-C9 125° | 0.99 |